Computed reaction enthalpies from bond strengths (gas phase, 298.15 K, bond dissociation enthalpies in kJ/mol, from a machine-learned potential, ±3 kJ/mol)

NS(=O)(=O)CCC(=NO)c1onnc1F + O -> NS(=O)(=O)CO + CC(=NO)c1onnc1F; broken C-C in NS(=O)(=O)CCC(=NO)c1onnc1F 337.4, O-H in O 496.4; formed C-O in NS(=O)(=O)CO 401.7, C-H in CC(=NO)c1onnc1F 374.8; ΔH 833.8 - 776.5 = 57.3 kJ/mol